**Computed electron affinities of radicals (isolated molecules, 298.15 K, ±2 kJ/mol)**

| radical | anion | electron affinity (kJ/mol) |
| --- | --- | --- |
| COC(=O)C1=N[N]C(C#N)=C1 | COC(=O)c1cc(C#N)[n-]n1 | 415.3 |